## Reaction thermochemistry (calculated, isolated molecules, 298.15 K, from a machine-learned potential, ±0.9 kcal/mol)

reaction,type,heat of reaction (kcal/mol)
CCCC(=O)Nc1cccc(C(=O)O)c1 + O[N+](=O)[O-] -> CCCC(=O)Nc1cccc(C(=O)O)c1[N+](=O)[O-] + O,nitration of the aromatic ring with nitric acid,-22.4
CCCC(=O)Nc1cccc(C(=O)O)c1 + CN -> CCCC(=O)Nc1cccc(C(=O)NC)c1 + O,condensation of the acid with methylamine,-6.0
CCCC(=O)Nc1cccc(C(=O)O)c1 + C -> CCCC + O=CNc1cccc(C(=O)O)c1,exchange of groups with methane,9.2
CCCC(=O)Nc1cccc(C(=O)O)c1 -> CCCC(=O)Nc1ccccc1 + O=C=O,loss of carbon dioxide,-3.6